**Proton affinities, calculated (isolated molecules, 298.15 K, ±2 kJ/mol)**

OC1CCC(C(F)(F)F)CC1:

{"ion_formed": "[OH2+]C1CCC(C(F)(F)F)CC1", "atom": "O", "proton_affinity_kj_per_mol": 787}

OC1CCC(C2CCC2)CC1:

{"ion_formed": "[OH2+]C1CCC(C2CCC2)CC1", "atom": "O", "proton_affinity_kj_per_mol": 814}